# Calculated isomers (gas phase, 298.15 K)

## C10H16O2 (±0.9 kJ/mol)

isomer: ΔH relative to the lowest isomer listed (kJ/mol)
COC(=O)[C@@H]1CC[C@@H](C2CC2)C1: 0
COC(=O)[C@@H]1CC[C@H](C2CC2)C1: 0

## C5H9NO2 (±1.5 kJ/mol)

CC(=O)N[C@@H](C)C=O: 0
CC(=O)CNCC=O: 98
CC(=O)O[C@@H]1C[C@H]1N: 98
N#CCCOCCO: 118
COCOCCC#N: 136
CO/C=C/C=N\OC: 309

## C8H11N7S (±3 kJ/mol)

Cc1c(Cc2csnn2)nc(N)nc1NN: 0
CSc1ccnnc1NCCn1ncnn1: 140

## C11H14N2O (±1 kJ/mol)

C/N=C(/CC(C)=O)Cc1ccncc1: 0
C/N=C(\CC(C)=O)Cc1ccncc1: 1

## C6H10N2O4 (±0.9 kJ/mol)

CN(C)[C@@H]1C[C@@H]([N+](=O)[O-])C(=O)O1: 0
CN(C)[C@@H]1C[C@H]([N+](=O)[O-])C(=O)O1: 1

## C6H10BrN (±0.8 kJ/mol)

N[C@@H]1CCC=C[C@H]1Br: 0
N[C@@H]1CCC=C[C@@H]1Br: 1

## C10H14ClN5O2 (±3 kJ/mol)

CC(C)[C@@H](C(N)=O)N(C)C(=O)c1ncnc(Cl)n1: 0
OCC[C@@H](CCCc1c[nH]nn1)c1nnc(Cl)o1: 247
CN(C)CO[C@@H](CO)n1nc2nccc(Cl)c2n1: 248

## C5H6O2 (±0.7 kJ/mol)

O=C=C/C=C/CO: 0
O=C=C/C=C\CO: 5